Distorted molecules, calculated positions (Å), displacements from the relaxed shape (Å), forces (eV/Å, ±0.009) and work on the way back, half of force times distance (eV). Atoms in the order of the SMILES, hydrogens last

C=C/C=C(\C(=O)C(C)=O)N(C)C

atom x y z dx dy dz Fx Fy Fz work
C1 -2.884 -0.987 2.338 0.000 0.000 0.000 0.035 0.043 -0.078 0.000
C2 -2.272 -0.443 1.277 0.000 0.000 0.000 -0.390 -0.133 0.212 0.000
C3 -0.839 -0.226 1.250 0.000 0.000 0.000 -3.147 -2.685 5.024 0.000
C4 -0.182 0.266 0.313 -0.057 -0.043 0.081 5.172 3.696 -7.334 0.524
C5 -0.765 0.703 -1.055 0.000 0.000 0.000 -0.543 -0.388 1.237 0.000
O6 -1.867 1.193 -1.173 0.000 0.000 0.000 0.222 0.065 -0.189 0.000
C7 0.037 0.371 -2.325 0.000 0.000 0.000 0.204 0.044 0.161 0.000
C8 0.026 -1.075 -2.729 0.000 0.000 0.000 -0.021 0.024 0.046 0.000
O9 0.566 1.253 -2.961 0.000 0.000 0.000 -0.062 -0.043 0.016 0.000
N10 1.276 0.357 0.172 0.000 0.000 0.000 -1.280 -0.642 0.566 0.000
C11 1.817 1.696 -0.055 0.000 0.000 0.000 -0.371 0.021 0.157 0.000
C12 1.988 -0.329 1.230 0.000 0.000 0.000 0.133 0.028 0.000 0.000
H13 -2.328 -1.280 3.220 0.000 0.000 0.000 0.001 0.002 -0.013 0.000
H14 -3.952 -1.141 2.350 0.000 0.000 0.000 0.009 0.002 -0.006 0.000
H15 -2.851 -0.138 0.417 0.000 0.000 0.000 0.021 -0.009 0.018 0.000
H16 -0.300 -0.567 2.127 0.000 0.000 0.000 -0.081 0.001 0.138 0.000
H17 0.641 -1.214 -3.612 0.000 0.000 0.000 -0.001 0.007 0.003 0.000
H18 -1.000 -1.378 -2.936 0.000 0.000 0.000 -0.020 -0.013 -0.010 0.000
H19 0.393 -1.687 -1.905 0.000 0.000 0.000 0.007 0.010 -0.002 0.000
H20 2.864 1.613 -0.339 0.000 0.000 0.000 -0.017 -0.060 -0.001 0.000
H21 1.286 2.191 -0.865 0.000 0.000 0.000 0.001 0.004 0.005 0.000
H22 1.740 2.313 0.847 0.000 0.000 0.000 0.035 0.046 -0.008 0.000
H23 3.049 -0.312 0.996 0.000 0.000 0.000 0.045 -0.028 0.021 0.000
H24 1.847 0.144 2.211 0.000 0.000 0.000 0.026 0.000 0.035 0.000
H25 1.656 -1.364 1.290 0.000 0.000 0.000 0.021 0.008 0.001 0.000

Sum of the work: 0.524 eV. Energy above the relaxed shape: 0.492 eV

CC(C)\C=C/C=C/C=C\C(C)C

atom x y z dx dy dz Fx Fy Fz work
C1 -2.797 3.513 -1.661 0.013 -0.054 -0.020 1.760 2.775 4.018 0.104
C2 -1.912 2.396 -1.971 -0.059 -0.101 0.195 7.986 11.927 -6.555 1.477
C3 -1.643 2.588 -3.651 0.138 0.038 0.041 -5.840 0.131 1.631 0.367
C4 -2.099 1.175 -1.687 0.205 0.036 0.035 -12.001 -4.022 -3.767 1.368
C5 -1.618 0.354 -0.921 0.012 0.089 0.032 -1.590 -8.926 2.387 0.369
C6 -0.412 0.480 -0.423 -0.101 0.023 -0.036 7.053 4.877 2.567 0.346
C7 0.192 -0.375 0.347 -0.112 0.093 -0.032 3.808 -3.592 3.337 0.434
C8 1.649 -0.232 0.990 0.027 0.038 0.044 -3.606 -6.405 1.814 0.130
C9 2.409 -1.103 1.792 0.111 0.036 0.074 -10.911 -1.860 -2.922 0.747
C10 1.772 -2.484 2.323 -0.083 0.013 0.155 4.762 1.059 -7.629 0.782
C11 1.770 -2.588 3.695 -0.010 -0.041 0.002 -3.312 0.355 5.539 -0.015
C12 2.890 -3.597 1.671 0.069 -0.035 0.023 -5.377 0.543 -1.483 0.212
H13 -2.793 3.589 -0.510 0.065 0.036 0.043 -0.335 0.122 -1.440 0.040
H14 -3.741 3.283 -1.925 0.076 -0.113 0.100 -3.381 -0.441 -1.071 0.157
H15 -2.500 4.575 -2.009 -0.007 0.016 -0.047 -0.232 -2.079 0.161 0.020
H16 -0.842 2.753 -1.689 0.017 0.052 0.079 -1.436 -0.565 0.208 0.019
H17 -1.101 1.832 -4.021 -0.021 0.020 0.058 2.515 -2.511 -1.222 0.087
H18 -1.483 3.535 -4.110 -0.018 -0.002 -0.080 0.937 1.003 0.582 0.033
H19 -2.704 2.383 -4.109 0.057 0.038 0.016 1.434 0.029 0.820 -0.048
H20 -3.322 0.910 -2.064 -0.032 0.063 0.008 3.152 0.234 0.737 0.040
H21 -2.075 -0.713 -0.792 0.030 -0.029 -0.067 0.552 2.107 -0.158 0.017
H22 0.189 1.516 -0.480 -0.018 0.128 0.106 -1.525 -2.185 -0.319 0.143
H23 -0.289 -1.356 0.532 -0.074 0.042 -0.049 0.216 0.619 -0.056 -0.006
H24 2.092 0.559 0.686 -0.002 -0.119 -0.027 2.982 5.464 -1.994 0.301
H25 3.289 -0.834 2.015 0.006 0.007 -0.052 6.634 1.731 1.903 0.024
H26 0.920 -2.741 1.736 0.057 -0.032 -0.032 -1.030 0.285 0.147 0.036
H27 2.721 -2.343 4.076 -0.037 -0.006 -0.053 1.210 -0.108 0.724 0.041
H28 1.434 -3.623 4.011 -0.034 -0.087 -0.020 0.435 1.226 0.101 0.062
H29 1.053 -1.752 4.209 -0.020 0.060 0.133 1.354 -2.089 -1.114 0.150
H30 2.494 -4.523 2.054 -0.020 0.032 0.076 0.129 -0.703 -0.288 0.023
H31 3.776 -3.434 2.066 -0.051 -0.057 0.039 4.274 0.876 2.020 0.095
H32 3.003 -3.597 0.546 0.139 -0.041 -0.014 -0.613 0.125 1.322 0.054

Sum of the work: 7.609 eV. Energy above the relaxed shape: 7.618 eV

O=C(O)/C=N/CC(F)(F)F

atom x y z dx dy dz Fx Fy Fz work
O1 0.264 3.005 -1.907 -0.076 -0.061 -0.049 -0.145 3.200 -0.862 0.071
C2 -0.094 2.467 -0.916 -0.039 0.092 0.044 2.236 -5.892 -2.595 0.372
O3 -0.631 2.803 0.167 0.003 -0.047 0.026 -0.865 6.650 -0.955 0.170
C4 0.152 0.940 -1.034 0.082 0.062 -0.032 -1.237 -2.253 2.671 0.163
N5 -0.361 0.224 -0.041 0.018 0.013 -0.016 0.839 5.082 -2.215 -0.058
C6 -0.322 -1.085 -0.063 -0.059 0.144 0.008 0.723 -10.568 -0.124 0.783
C7 0.401 -1.858 1.227 0.018 -0.126 0.026 -8.265 13.782 -1.062 0.956
F8 -0.486 -1.367 2.356 -0.172 0.031 0.073 2.090 -1.637 -1.219 0.250
F9 0.351 -3.006 1.113 -0.120 0.059 -0.050 0.737 -10.425 0.094 0.354
F10 1.469 -1.232 1.308 -0.148 0.014 -0.034 5.028 0.475 1.820 0.400
H11 -0.724 2.151 0.762 0.128 0.067 0.063 -0.477 -4.255 3.025 0.078
H12 0.662 0.394 -1.891 0.114 -0.064 -0.005 -0.589 1.229 0.837 0.075
H13 -1.352 -1.718 -0.090 -0.090 -0.055 0.026 1.929 2.076 -0.198 0.146
H14 0.444 -1.786 -0.839 0.115 -0.195 0.075 -2.002 2.535 0.780 0.333

Sum of the work: 4.093 eV. Energy above the relaxed shape: 4.105 eV

COc1cccnc1CCO

atom x y z dx dy dz Fx Fy Fz work
C1 -0.431 2.812 -1.448 0.014 0.034 0.007 -1.129 -1.483 -0.470 0.035
O2 -0.713 1.647 -0.612 0.022 -0.016 0.020 -0.822 1.895 -0.230 0.027
C3 0.219 0.703 -0.478 -0.005 -0.006 0.061 1.473 1.602 -2.277 0.078
C4 1.443 0.757 -1.175 -0.003 0.011 0.015 -0.181 -1.432 1.037 0.000
C5 2.326 -0.301 -1.011 -0.008 0.010 -0.022 -0.606 -0.586 0.970 0.011
C6 1.963 -1.357 -0.142 0.000 -0.012 0.014 -1.598 1.847 -0.419 0.014
N7 0.774 -1.391 0.497 -0.004 -0.008 0.025 0.156 0.994 -0.833 0.015
C8 -0.108 -0.357 0.283 -0.023 0.032 -0.007 1.208 -2.890 1.691 0.066
C9 -1.392 -0.439 0.998 0.023 0.005 0.007 -1.974 0.209 -0.777 0.025
C10 -1.673 -1.805 1.628 0.038 -0.008 0.010 -1.991 -0.258 -1.297 0.043
O11 -0.842 -2.139 2.670 -0.015 -0.024 -0.003 1.727 -0.212 0.157 0.011
H12 0.464 3.322 -1.129 0.033 0.007 -0.038 0.093 0.268 0.242 0.002
H13 -1.358 3.432 -1.395 -0.043 0.008 0.008 1.013 -0.457 0.058 0.023
H14 -0.295 2.436 -2.491 -0.014 -0.034 -0.003 -0.078 0.483 0.628 0.009
H15 1.721 1.552 -1.801 0.006 -0.014 0.035 0.077 0.915 -0.604 0.017
H16 3.283 -0.296 -1.489 -0.013 0.024 -0.011 0.315 -0.057 -0.216 0.002
H17 2.593 -2.164 0.049 -0.034 0.015 0.019 1.019 -1.140 0.201 0.024
H18 -1.456 0.325 1.759 -0.014 -0.003 -0.004 0.136 0.294 0.338 0.002
H19 -2.223 -0.140 0.259 -0.023 0.049 -0.017 1.021 -0.649 1.009 0.036
H20 -2.709 -1.807 2.050 0.003 -0.023 0.006 0.728 0.107 -0.435 0.001
H21 -1.666 -2.575 0.803 0.019 -0.004 -0.042 0.076 0.538 0.711 0.015
H22 0.045 -2.187 2.243 0.005 -0.015 -0.010 -0.662 0.012 0.517 0.004

Sum of the work: 0.459 eV. Energy above the relaxed shape: 0.456 eV

OC[SiH2]OCOc1ccccc1

atom x y z dx dy dz Fx Fy Fz work
O1 -0.439 0.055 2.939 0.003 -0.026 0.017 1.441 0.584 -1.750 0.020
C2 -1.344 -0.952 2.471 -0.009 -0.028 0.034 -0.218 1.471 -1.779 0.050
Si3 -0.477 -2.429 1.761 -0.049 -0.005 -0.019 2.200 0.338 0.973 0.064
O4 0.427 -2.069 0.407 -0.001 0.006 0.002 -0.576 0.051 -0.045 0.000
C5 1.501 -1.200 0.386 -0.019 0.013 -0.005 1.005 -0.061 -0.022 0.010
O6 1.128 0.173 0.478 -0.010 0.031 -0.019 0.380 -0.969 0.549 0.022
C7 0.599 0.781 -0.626 0.007 0.043 -0.007 -0.450 -1.930 -0.273 0.042
C8 0.480 2.124 -0.512 0.003 0.001 0.050 -0.995 0.936 -2.916 0.074
C9 -0.049 2.809 -1.651 0.013 -0.003 -0.013 0.288 -0.372 2.077 0.011
C10 -0.508 2.116 -2.736 -0.025 -0.009 0.037 0.139 0.598 -1.231 0.027
C11 -0.377 0.735 -2.814 -0.010 -0.008 0.002 0.129 0.631 1.274 0.002
C12 0.127 0.033 -1.746 -0.037 -0.001 -0.007 0.768 0.946 0.752 0.017
H13 0.117 0.362 2.132 0.015 -0.003 -0.048 -1.325 -0.798 1.923 0.055
H14 -2.012 -0.472 1.682 0.014 0.044 -0.008 0.439 -0.728 0.816 0.016
H15 -1.964 -1.224 3.292 -0.016 0.006 0.004 -0.538 -0.241 0.703 -0.005
H16 0.558 -2.913 2.807 0.033 -0.017 0.000 -0.795 0.265 -0.657 0.015
H17 -1.358 -3.462 1.374 0.008 0.025 -0.010 -0.792 -0.856 -0.388 0.012
H18 2.150 -1.378 1.277 -0.024 0.005 0.032 -0.358 0.268 -0.709 0.006
H19 2.070 -1.371 -0.569 0.011 -0.005 -0.026 -0.515 0.225 0.908 0.015
H20 0.805 2.640 0.336 -0.014 -0.001 0.012 0.439 0.584 1.087 -0.003
H21 -0.147 3.873 -1.563 0.000 -0.015 0.028 -0.037 0.348 -0.271 0.006
H22 -0.866 2.688 -3.593 0.036 0.025 0.018 -0.094 -0.285 0.217 0.003
H23 -0.702 0.204 -3.646 0.000 0.006 0.041 -0.542 -0.710 -1.402 0.031
H24 0.210 -1.032 -1.792 -0.002 0.011 -0.022 0.006 -0.294 0.166 0.003

Sum of the work: 0.495 eV. Energy above the relaxed shape: 0.499 eV